Heats of reaction (calculated, isolated molecules, 298.15 K, machine-learned potential, ±0.04 eV)

reaction: heat of reaction (eV)
- C#Cc1cc2ccc(F)cc2o1 + nitric acid, O[N+](=O)[O-] = C#Cc1oc2cc(F)ccc2c1[N+](=O)[O-] + water, O: -1.080
- C#Cc1cc2ccc(F)cc2o1 + nitric acid, O[N+](=O)[O-] = C#Cc1cc2ccc(F)c([N+](=O)[O-])c2o1 + water, O: -0.815
- C#Cc1cc2ccc(N(C)C)cc2o1 + nitric acid, O[N+](=O)[O-] = C#Cc1oc2cc(N(C)C)ccc2c1[N+](=O)[O-] + water, O: -1.142
- C#Cc1cc2ccc(N(C)C)cc2o1 + chlorine, ClCl = C#Cc1cc2cc(Cl)c(N(C)C)cc2o1 + hydrogen chloride, Cl: -1.168
- C#Cc1cc2ccc(N)cc2o1 + methane, C = acetylene, C#C + Cc1cc2ccc(N)cc2o1: 0.214
- C#Cc1cc2ccc(N)cc2o1 + nitric acid, O[N+](=O)[O-] = C#Cc1cc2cc([N+](=O)[O-])c(N)cc2o1 + water, O: -1.357
- C#Cc1cc2ccc(O)cc2o1 + nitric acid, O[N+](=O)[O-] = C#Cc1oc2cc(O)ccc2c1[N+](=O)[O-] + water, O: -1.111
- C#Cc1cc2ccc(O)cc2o1 + nitric acid, O[N+](=O)[O-] = C#Cc1cc2ccc(O)c([N+](=O)[O-])c2o1 + water, O: -1.259
- C#Cc1cc2ccc(OC(C)=O)cc2o1 + nitric acid, O[N+](=O)[O-] = C#Cc1cc2c([N+](=O)[O-])cc(OC(C)=O)cc2o1 + water, O: -1.264
- C#Cc1cc2ccc(OC(C)=O)cc2o1 + chlorine, ClCl = C#Cc1cc2ccc(OC(=O)CCl)cc2o1 + hydrogen chloride, Cl: -0.981
- C#Cc1cc2ccc(OC)cc2o1 + methane, C = acetylene, C#C + COc1ccc2cc(C)oc2c1: 0.209
- C#Cc1cc2ccc(OC)cc2o1 + chlorine, ClCl = C#Cc1cc2ccc(OCCl)cc2o1 + hydrogen chloride, Cl: -1.295
- C#Cc1cc2ccc(SC)cc2o1 + nitric acid, O[N+](=O)[O-] = C#Cc1cc2c([N+](=O)[O-])cc(SC)cc2o1 + water, O: -1.282
- C#Cc1cc2ccc(SC)cc2o1 + nitric acid, O[N+](=O)[O-] = C#Cc1oc2cc(SC)ccc2c1[N+](=O)[O-] + water, O: -1.101
- C#Cc1cc2ccc([N+](=O)[O-])cc2o1 + nitric acid, O[N+](=O)[O-] = C#Cc1cc2c([N+](=O)[O-])cc([N+](=O)[O-])cc2o1 + water, O: -1.183
- C#Cc1cc2ccc([N+](=O)[O-])cc2o1 + nitric acid, O[N+](=O)[O-] = C#Cc1oc2cc([N+](=O)[O-])ccc2c1[N+](=O)[O-] + water, O: -1.024
- C#Cc1ccc2cc(-c3ccccc3)oc2c1 + nitric acid, O[N+](=O)[O-] = C#Cc1ccc2cc(-c3cccc([N+](=O)[O-])c3)oc2c1 + water, O: -1.304
- C#Cc1ccc2cc(-c3ccccc3)oc2c1 + chlorine, ClCl = C#Cc1cc2oc(-c3ccccc3)cc2cc1Cl + hydrogen chloride, Cl: -1.198
- C#Cc1ccc2cc(Br)oc2c1 + nitric acid, O[N+](=O)[O-] = C#Cc1ccc2cc(Br)oc2c1[N+](=O)[O-] + water, O: -0.877
- C#Cc1ccc2cc(Br)oc2c1 + hydrogen chloride, Cl = C#Cc1ccc2cc(Cl)oc2c1 + hydrogen bromide, Br: 0.027
- C#Cc1ccc2cc(C#C)oc2c1 + hydrogen, [H][H] = C#Cc1ccc2cc(C=C)oc2c1: -1.958
- C#Cc1ccc2cc(C#C)oc2c1 + methane, C = acetylene, C#C + C#Cc1ccc2cc(C)oc2c1: 0.174
- C#Cc1ccc2cc(C#N)oc2c1 + chlorine, ClCl = C#Cc1ccc2c(Cl)c(C#N)oc2c1 + hydrogen chloride, Cl: -1.100
- C#Cc1ccc2cc(C#N)oc2c1 + water, O = C#Cc1ccc2cc(C(N)=O)oc2c1: -0.991